A relaxed molecule, calculated positions (Å). Atoms in the order of the SMILES, hydrogens last

# N[C@@H]1CC[C@@H](Oc2ccccc2)C1

28
N[C@@H]1CC[C@@H](Oc2ccccc2)C1
N 1.788 -1.471 2.949
C 0.515 -0.975 2.416
C -0.253 -2.148 1.807
C 0.409 -2.321 0.442
C 0.573 -0.892 -0.052
O -0.663 -0.544 -0.684
C -0.724 0.630 -1.365
C 0.331 1.532 -1.487
C 0.153 2.700 -2.228
C -1.058 2.977 -2.843
C -2.109 2.071 -2.714
C -1.947 0.908 -1.981
C 0.800 -0.049 1.220
H 2.338 -0.701 3.307
H 1.618 -2.093 3.729
H -0.083 -0.459 3.173
H -1.303 -1.877 1.681
H -0.201 -3.040 2.430
H -0.165 -2.918 -0.262
H 1.395 -2.765 0.569
H 1.377 -0.793 -0.782
H 1.281 1.346 -1.010
H 0.976 3.394 -2.317
H -1.186 3.885 -3.415
H -3.060 2.272 -3.188
H -2.751 0.193 -1.875
H 0.126 0.807 1.210
H 1.820 0.333 1.269